Tautomers (computed, gas phase, 298.15 K, from a machine-learned potential, ±1.7 kJ/mol)

{"tautomer_a": "CC(=O)CC(O)CCN", "tautomer_b": "CC(O)=CC(O)CCN", "delta_h_a_to_b_kj_per_mol": 30.1, "delta_g_a_to_b_kj_per_mol": 32.9}
{"tautomer_a": "CC(=O)CC(O)CCN", "tautomer_b": "C=C(O)CC(O)CCN", "delta_h_a_to_b_kj_per_mol": 53.1, "delta_g_a_to_b_kj_per_mol": 53.2}
{"tautomer_a": "CC(C)(C)c1nc(N)c[nH]1", "tautomer_b": "CC(C)(C)c1ncc(N)[nH]1", "delta_h_a_to_b_kj_per_mol": 11.5, "delta_g_a_to_b_kj_per_mol": 8.5}